Computed geometry (isolated molecules, Å, at the energy minimum)

**CP(C)n1ccc([C@@H](O)[C@H]2CCCc3ncccc32)c1, C16H21N2OP**

Rotational constants (GHz): 0.418, 0.290, 0.226

41
CP(C)n1ccc([C@@H](O)[C@H]2CCCc3ncccc32)c1
C 2.9025 -1.7035 -0.0580
P 3.4167 -0.3926 1.1075
C 3.0869 -1.2533 2.6874
N 2.0311 0.6499 1.0323
C 2.1137 1.9789 0.6760
C 0.8475 2.5003 0.6154
C -0.0593 1.4495 0.9481
C -1.5576 1.5105 0.9474
O -2.0332 2.8389 1.1171
C -2.1836 0.9936 -0.3670
C -1.7655 1.8662 -1.5691
C -1.2708 1.0664 -2.7683
C -0.2193 0.0538 -2.3269
C -0.8448 -0.9194 -1.3731
N -0.4444 -2.1947 -1.4330
C -1.0362 -3.0760 -0.6226
C -2.0605 -2.7423 0.2527
C -2.4691 -1.4163 0.3061
C -1.8463 -0.4714 -0.5015
C 0.7014 0.3340 1.2036
H 2.8724 -1.3004 -1.0691
H 3.6485 -2.4988 -0.0291
H 1.9242 -2.1221 0.1772
H 3.1848 -0.5504 3.5127
H 3.8376 -2.0343 2.8108
H 2.0984 -1.7109 2.7166
H 3.0745 2.4310 0.5012
H 0.5913 3.5156 0.3644
H -1.9366 0.8764 1.7564
H -1.5446 3.2335 1.8430
H -3.2637 1.0735 -0.2210
H -2.6010 2.5032 -1.8552
H -0.9645 2.5347 -1.2550
H -2.0983 0.5324 -3.2424
H -0.8572 1.7465 -3.5135
H 0.6064 0.5764 -1.8315
H 0.1941 -0.5063 -3.1640
H -0.6813 -4.0968 -0.6918
H -2.5243 -3.5000 0.8675
H -3.2638 -1.1129 0.9771
H 0.3943 -0.6629 1.4716

**CP(C)n1ccc2c1CC[C@@H]2S(=O)(=O)[C@@H]1COC[C@@H](C(C)(C)C)C1, C18H30NO3PS**

Rotational constants (GHz): 0.385, 0.125, 0.108

54
CP(C)n1ccc2c1CC[C@@H]2S(=O)(=O)[C@@H]1COC[C@@H](C(C)(C)C)C1
C -4.8172 -3.5297 -2.0079
P -3.9411 -2.7585 -0.6006
C -4.6121 -1.0615 -0.7251
N -2.3711 -2.5223 -1.2987
C -2.0215 -1.9472 -2.5196
C -0.6554 -1.8914 -2.6336
C -0.1404 -2.4581 -1.4334
C -1.1972 -2.8294 -0.6568
C -0.8342 -3.3709 0.6840
C 0.7092 -3.4960 0.5370
C 1.1396 -2.6618 -0.7014
S 1.9277 -1.1063 -0.2682
O 3.0239 -1.4165 0.6117
O 2.1914 -0.3966 -1.4929
C 0.7079 -0.1870 0.6898
C -0.4109 0.4256 -0.1715
O -0.8969 1.5884 0.4664
C 0.0371 2.6604 0.3723
C 1.4841 2.1958 0.6034
C 2.3956 3.3066 1.1694
C 3.8545 2.8610 1.0606
C 2.0792 3.6194 2.6317
C 2.2243 4.5760 0.3321
C 1.4282 0.9323 1.4599
H -4.7565 -2.9345 -2.9187
H -5.8660 -3.6433 -1.7325
H -4.4044 -4.5191 -2.1956
H -5.6562 -1.0821 -0.4105
H -4.5552 -0.6646 -1.7384
H -4.0661 -0.4025 -0.0515
H -2.7820 -1.6326 -3.2128
H -0.1052 -1.4840 -3.4641
H -1.1193 -2.6884 1.4887
H -1.2942 -4.3328 0.9067
H 0.9682 -4.5344 0.3407
H 1.2491 -3.1940 1.4325
H 1.9361 -3.1450 -1.2712
H 0.3085 -0.9173 1.3952
H -0.0333 0.6579 -1.1712
H -1.2531 -0.2532 -0.2731
H -0.2731 3.3732 1.1353
H -0.0602 3.1388 -0.6074
H 1.9107 1.9169 -0.3648
H 4.1189 2.6552 0.0226
H 4.5151 3.6463 1.4311
H 4.0509 1.9600 1.6406
H 2.6938 4.4543 2.9710
H 2.2939 2.7673 3.2767
H 1.0348 3.8992 2.7752
H 2.4057 4.3713 -0.7245
H 1.2243 4.9990 0.4308
H 2.9374 5.3359 0.6546
H 2.4178 0.5935 1.7590
H 0.8547 1.1267 2.3666

**CP(C)n1ccc2c1CC[C@@H]2S(=O)(=O)[C@H]1COC[C@H](C(C)(C)C)C1, C18H30NO3PS**

Rotational constants (GHz): 0.278, 0.180, 0.129

54
CP(C)n1ccc2c1CC[C@@H]2S(=O)(=O)[C@H]1COC[C@H](C(C)(C)C)C1
C -4.4844 -1.9215 1.9860
P -3.2678 -1.6975 0.6361
C -2.4640 -3.3373 0.6977
N -2.0803 -0.7277 1.4495
C -1.3647 -1.0001 2.6147
C -0.6775 0.1191 3.0130
C -0.9949 1.1293 2.0625
C -1.8397 0.5901 1.1400
C -2.2287 1.5085 0.0311
C -1.6434 2.8554 0.5453
C -0.6732 2.5411 1.7196
S 1.0542 2.8323 1.3296
O 1.8316 2.3884 2.4550
O 1.1519 4.2027 0.8993
C 1.4722 1.8167 -0.0924
C 2.7497 2.4197 -0.6898
O 3.1945 1.6422 -1.7789
C 3.5491 0.3337 -1.3630
C 2.3539 -0.4664 -0.8538
C 1.4158 -1.0280 -1.9550
C 2.2361 -1.9016 -2.9095
C 0.6993 0.0411 -2.7824
C 0.3612 -1.9239 -1.3013
C 1.6885 0.3471 0.2725
H -4.0275 -2.3275 2.8884
H -4.9425 -0.9615 2.2180
H -5.2672 -2.5994 1.6441
H -1.5945 -3.3501 0.0440
H -2.1663 -3.6262 1.7052
H -3.1825 -4.0688 0.3260
H -1.4067 -1.9758 3.0660
H -0.0190 0.1905 3.8614
H -3.3046 1.5768 -0.1256
H -1.7884 1.2037 -0.9214
H -2.4486 3.4740 0.9354
H -1.1536 3.4310 -0.2381
H -0.7939 3.2453 2.5469
H 0.6552 1.9565 -0.8006
H 3.5270 2.4639 0.0835
H 2.5675 3.4229 -1.0604
H 4.2924 0.4058 -0.5581
H 4.0258 -0.1373 -2.2181
H 2.7758 -1.3553 -0.3700
H 1.5693 -2.4424 -3.5819
H 2.9098 -1.3101 -3.5277
H 2.8290 -2.6362 -2.3611
H -0.0284 0.5885 -2.1832
H 1.3992 0.7566 -3.2091
H 0.1501 -0.4387 -3.5948
H 0.8301 -2.7143 -0.7104
H -0.3034 -1.3600 -0.6467
H -0.2543 -2.3952 -2.0700
H 2.3541 0.3304 1.1386
H 0.7565 -0.1106 0.5939